Calculated bond dissociation enthalpy by substituent (isolated molecules, 298.15 K, from a machine-learned potential, ±0.5 kcal/mol):

substituent	molecule	product	bond dissociation enthalpy (kcal/mol)
methoxymethyl	COCCC(CN)CO	COCCC(CN)C[O] + [H]	105.5
ethyl	CCCC(CN)CO	CCCC(CN)C[O] + [H]	106.5
propargyl	C#CCCC(CN)CO	C#CCCC(CN)C[O] + [H]	106.8
dimethylphosphino	CP(C)CC(CN)CO	CP(C)CC(CN)C[O] + [H]	108.0
dimethylamino	CN(C)CC(CN)CO	CN(C)CC(CN)C[O] + [H]	108.0

substituent	molecule	product	bond dissociation enthalpy (kcal/mol)
allyl	C=CC[SiH2]OCB(O)O	C=CC[SiH2]O[CH]B(O)O + [H]	88.8
H	OB(O)CO[SiH3]	OB(O)[CH]O[SiH3] + [H]	89.3
vinyl	C=C[SiH2]OCB(O)O	C=C[SiH2]O[CH]B(O)O + [H]	89.4
methylthio	CS[SiH2]OCB(O)O	CS[SiH2]O[CH]B(O)O + [H]	89.5
cyano	N#C[SiH2]OCB(O)O	N#C[SiH2]O[CH]B(O)O + [H]	90.9

substituent	molecule	product	bond dissociation enthalpy (kcal/mol)
4-methoxyphenyl	COc1ccc(CCOO)cc1	COc1ccc([CH]COO)cc1 + [H]	88.8
carboxy	O=C(O)CCOO	O=C(O)[CH]COO + [H]	95.9
cyclopropyl	OOCCC1CC1	OOC[CH]C1CC1 + [H]	96.5
methylsulfinyl	CS(=O)CCOO	CS(=O)[CH]COO + [H]	99.7
H	CCOO	[CH2]COO + [H]	102.5